Calculated geometry (isolated molecules, Å, at the energy minimum)

24
C7H14N2O
O -0.16 -1.82 1.78
H -0.98 0.57 2.45
H 2.45 -0.69 0.43
H -0.30 -1.32 -2.02
N -0.47 -0.34 -2.24
H 1.43 -0.74 2.55
H -2.50 -0.54 -1.81
H -0.59 -1.84 2.64
H 1.57 0.04 -2.34
H 0.55 1.43 2.21
C -1.66 0.10 -1.53
C 0.88 0.61 -0.36
C -0.43 0.96 0.36
C 1.37 -0.66 0.36
N -1.57 0.15 -0.08
H -1.89 1.11 -1.89
H 1.59 1.42 -0.18
C 0.68 0.46 -1.87
C 0.70 -0.67 1.74
H 1.05 -1.56 -0.17
H -1.47 -0.79 0.28
H -0.70 2.01 0.21
H 0.53 1.46 -2.31
C -0.09 0.64 1.81

Structure: O[C@H]1C[C@H]2CNCN[C@H]2C1

24
C7H14N2O
H -1.73 -1.47 0.40
H -2.08 -0.49 1.82
C -0.53 0.31 0.52
N -0.37 -1.67 1.97
C 0.66 -0.23 -0.26
H -1.83 0.56 -1.17
N 1.54 -0.96 0.65
H 2.35 -1.31 0.15
H 0.05 2.84 -1.19
H -0.05 -1.14 2.77
H -1.85 1.95 -0.08
H 1.86 0.83 -1.77
H -1.03 1.96 -3.04
C -1.28 -0.84 1.18
C 1.21 1.02 -0.92
H -0.12 0.94 1.32
C 0.79 -2.09 1.21
H 0.43 -2.76 0.42
H 1.45 -2.65 1.86
H 0.26 -0.90 -1.04
C -0.05 1.77 -1.36
O -0.22 1.53 -2.76
C -1.22 1.18 -0.52
H 1.76 1.60 -0.17

Structure: O[C@H]1C[C@H]2CNCN[C@@H]2C1